Conformers of O=C[C@H](CC(F)F)C1CCC1, computed (isolated molecules, atoms numbered as in the SMILES, hydrogens last, ±0.4 kJ/mol)

conformer: shape | relative energy (kJ/mol)
1: O1-C2-C3-C4 3°; C2-C3-C4-C5 68°; C3-C4-C5-F6 59°; C2-C3-C8-C9 -169° | 0.0
2: O1-C2-C3-C4 5°; C2-C3-C4-C5 69°; C3-C4-C5-F6 59°; C2-C3-C8-C9 74° | 4.0
3: O1-C2-C3-C4 1°; C2-C3-C4-C5 -66°; C3-C4-C5-F6 175°; C2-C3-C8-C9 -172° | 5.3
4: O1-C2-C3-C4 11°; C2-C3-C4-C5 65°; C3-C4-C5-F6 58°; C2-C3-C8-C9 58° | 5.5
5: O1-C2-C3-C4 7°; C2-C3-C4-C5 66°; C3-C4-C5-F6 58°; C2-C3-C8-C9 74° | 7.1